Computed positions (Å), relaxed molecules. Atoms in no particular order

12
C4H4N2O2
N 0.183 1.186 -0.122
C -0.462 -1.438 0.127
H -2.844 1.154 -0.364
C -1.059 0.710 -0.169
C 1.128 0.281 0.061
H 1.660 -1.798 0.347
O -2.008 1.633 -0.353
C 0.867 -1.084 0.199
O 2.392 0.712 0.115
H 2.359 1.669 -0.002
N -1.450 -0.550 -0.057
H -0.765 -2.472 0.220

Bonds of each atom but hydrogen, with their lengths:
N1: C4 1.331, C5 1.321
C2: C8 1.377, N11 1.341, H12 1.081
C4: N1 1.331, O7 1.337, N11 1.324
C5: N1 1.321, C8 1.397, O9 1.337
O7: H3 0.964, C4 1.337
C8: C2 1.377, C5 1.397, H6 1.077
O9: C5 1.337, H10 0.965
N11: C2 1.341, C4 1.324

Aromatic bonds: N1:C4, N1:C5, C2:C8, C2:N11, C4:N11, C5:C8

SMILES: Oc1ccnc(O)n1

Atoms in the order of the SMILES: O9, C5, C8, C2, N11, C4, O7, N1

19
C5H6BF3O4
O 0.030 2.690 1.709
C -0.325 1.875 0.904
F 3.115 0.656 -0.216
C -1.337 -1.111 0.014
H 0.721 0.654 -0.472
F 2.451 -1.265 0.465
C -0.435 -0.589 0.856
B -1.613 -0.661 -1.454
H -1.908 -1.949 0.405
H -1.257 1.971 0.325
H -2.772 -2.169 -1.921
C 2.681 -0.006 0.862
O -2.412 -1.369 -2.302
O 1.602 0.565 1.413
H -0.314 -0.989 1.857
C 0.444 0.598 0.581
H -1.274 0.637 -2.852
O -1.044 0.484 -1.932
F 3.646 -0.021 1.759

Bonds of each atom but hydrogen, with their lengths:
O1: C2 1.199
C2: O1 1.199, H10 1.101, C16 1.525
F3: C12 1.337
C4: C7 1.340, B8 1.560, H9 1.087
F6: C12 1.340
C7: C4 1.340, H15 1.085, C16 1.502
B8: C4 1.560, O13 1.363, O18 1.365
C12: F3 1.337, F6 1.340, O14 1.339, F19 1.318
O13: B8 1.363, H11 0.956
O14: C12 1.339, C16 1.426
C16: C2 1.525, H5 1.090, C7 1.502, O14 1.426
O18: B8 1.365, H17 0.961
F19: C12 1.318

Double bonds: O1=C2, C4=C7

C16 [C@H]: H5, C7, O14 anticlockwise seen from C2
C7=C4 Z: C16 and B8 on the same side

SMILES: O=C[C@H](/C=C\B(O)O)OC(F)(F)F

Atoms in the order of the SMILES: O1, C2, C16, C7, C4, B8, O13, O18, O14, C12, F19, F3, F6

19
C3H8NO6P
H 2.679 -0.101 -0.119
O -1.347 1.452 0.487
H -1.480 -1.616 -1.267
O 1.033 0.957 0.558
H -1.248 -0.846 -2.880
O -0.605 -0.985 0.936
O 0.126 -2.917 -2.822
C -1.549 1.913 1.832
H -1.821 1.080 2.475
H 1.928 -0.740 1.362
H -0.644 2.392 2.197
N 0.371 -1.933 -2.148
H -2.358 2.632 1.788
H 2.861 0.779 1.421
O -0.429 0.165 -1.334
C 2.205 0.160 0.820
C -0.821 -1.031 -1.902
P -0.341 0.277 0.258
O 1.443 -1.636 -1.661

Bonds of each atom but hydrogen, with their lengths:
O2: C8 1.436, P18 1.564
O4: C16 1.441, P18 1.562
O6: P18 1.457
O7: N12 1.218
C8: O2 1.436, H9 1.087, H11 1.087, H13 1.083
N12: O7 1.218, C17 1.515, O19 1.214
O15: C17 1.381, P18 1.598
C16: H1 1.084, O4 1.441, H10 1.087, H14 1.084
C17: H3 1.086, H5 1.083, N12 1.515, O15 1.381
P18: O2 1.564, O4 1.562, O6 1.457, O15 1.598
O19: N12 1.214

Double bonds: O6=P18, O7=N12

SMILES: COP(=O)(OC)OC[N+](=O)[O-]

Atoms in the order of the SMILES: C16, O4, P18, O6, O2, C8, O15, C17, N12, O7, O19

18
C6H10N2
C -0.771 -0.718 1.784
H 2.170 -1.324 -0.982
C -2.009 -0.184 1.249
N 0.404 0.447 0.062
H 1.601 1.530 -1.220
H -0.754 -0.541 -1.412
H -2.911 0.852 -0.366
H -0.749 -1.289 2.698
H -0.736 1.227 -1.481
H -2.908 -0.222 1.848
H 1.350 -0.592 1.609
C -2.016 0.408 0.045
C -0.770 0.378 -0.796
N 2.121 -0.449 -1.486
C 1.672 0.623 -0.620
C 0.384 -0.350 1.186
H 1.491 -0.584 -2.264
H 2.430 0.787 0.145

Bonds of each atom but hydrogen, with their lengths:
C1: C3 1.451, H8 1.078, C16 1.352
C3: C1 1.451, H10 1.081, C12 1.342
N4: C13 1.456, C15 1.450, C16 1.378
C12: C3 1.342, H7 1.080, C13 1.504
C13: N4 1.456, H6 1.106, H9 1.091, C12 1.504
N14: H2 1.011, C15 1.449, H17 1.010
C15: N4 1.450, H5 1.090, N14 1.449, H18 1.089
C16: C1 1.352, N4 1.378, H11 1.082

Double bonds: C1=C16, C3=C12

SMILES: NCN1C=CC=CC1

Atoms in the order of the SMILES: N14, C15, N4, C16, C1, C3, C12, C13

20
C7H9BrO3
H -0.974 4.312 -0.324
C -0.898 3.540 0.424
O -0.036 2.570 -0.006
H 1.997 -4.074 -1.337
O 0.816 -1.808 -0.861
H 0.501 -4.933 -1.784
H -0.847 1.119 1.199
H -2.228 4.419 1.739
C -1.571 3.580 1.570
H 1.669 0.617 -0.543
O -0.828 -3.272 -0.344
H -0.717 -1.130 0.370
C 0.199 -0.832 -0.118
H -1.480 2.841 2.350
C 0.747 0.374 -0.036
H 1.097 -3.563 -2.756
C 0.997 -3.970 -1.753
C 0.200 -3.029 -0.908
C 0.102 1.433 0.768
Br 1.251 1.806 2.351

Bonds of each atom but hydrogen, with their lengths:
C2: H1 1.078, O3 1.367, C9 1.330
O3: C2 1.367, C19 1.382
O5: C13 1.373, C18 1.368
C9: C2 1.330, H8 1.079, H14 1.078
O11: C18 1.197
C13: O5 1.373, H12 1.080, C15 1.327
C15: H10 1.080, C13 1.327, C19 1.478
C17: H4 1.088, H6 1.084, H16 1.087, C18 1.495
C18: O5 1.368, O11 1.197, C17 1.495
C19: O3 1.382, H7 1.089, C15 1.478, Br20 1.991
Br20: C19 1.991

Double bonds: C2=C9, O11=C18, C13=C15

C19 [C@H]: H7, Br20, C15 anticlockwise seen from O3
C15=C13 E: C19 and O5 on opposite sides

SMILES: C=CO[C@H](Br)/C=C/OC(C)=O

Atoms in the order of the SMILES: C9, C2, O3, C19, Br20, C15, C13, O5, C18, C17, O11

28
C13H11NO2S
S 0.226 -4.441 1.914
H -0.729 1.254 -2.047
C 0.409 -1.746 1.443
C 0.556 0.623 0.885
H 0.369 2.694 1.241
N 1.837 3.052 -3.296
H 1.629 0.531 1.010
C -1.802 -3.051 1.188
H 3.204 4.129 -2.205
H -1.346 -6.295 1.884
C -0.212 -0.451 1.070
C 0.757 2.268 -3.229
C -1.270 -5.235 1.710
H -1.283 -0.385 0.946
H 2.227 3.585 0.007
H -2.427 -2.224 0.887
O -1.368 1.920 0.423
C 2.330 3.494 -2.138
C -2.268 -4.380 1.320
C 0.139 1.897 -2.040
H -3.284 -4.692 1.137
C 0.044 1.970 0.484
C 0.661 2.370 -0.841
O 1.598 -1.845 1.704
C 1.782 3.187 -0.896
H 0.369 1.915 -4.175
C -0.463 -2.929 1.478
H -1.683 2.781 0.139

Bonds of each atom but hydrogen, with their lengths:
S1: C13 1.706, C27 1.718
C3: C11 1.484, O24 1.221, C27 1.470
C4: H7 1.084, C11 1.333, C22 1.496
N6: C12 1.336, C18 1.334
C8: H16 1.079, C19 1.415, C27 1.375
C11: C3 1.484, C4 1.333, H14 1.080
C12: N6 1.336, C20 1.390, H26 1.082
C13: S1 1.706, H10 1.077, C19 1.371
O17: C22 1.414, H28 0.960
C18: N6 1.334, H9 1.082, C25 1.392
C19: C8 1.415, C13 1.371, H21 1.078
C20: H2 1.080, C12 1.390, C23 1.391
C22: C4 1.496, H5 1.097, O17 1.414, C23 1.515
C23: C20 1.391, C22 1.515, C25 1.388
O24: C3 1.221
C25: H15 1.083, C18 1.392, C23 1.388
C27: S1 1.718, C3 1.470, C8 1.375

Double bonds: C3=O24, C4=C11
Aromatic bonds: S1:C13, S1:C27, N6:C12, N6:C18, C8:C19, C8:C27, C12:C20, C13:C19, C18:C25, C20:C23, C23:C25

C22 [C@H]: H5, O17, C23 anticlockwise seen from C4
C11=C4 E: C3 and C22 on opposite sides

SMILES: O=C(/C=C/[C@H](O)c1ccncc1)c1cccs1

Atoms in the order of the SMILES: O24, C3, C11, C4, C22, O17, C23, C20, C12, N6, C18, C25, C27, C8, C19, C13, S1